## Electron affinities of radicals, calculated (gas phase, 298.15 K, ±0.5 kcal/mol)

| radical | anion | electron affinity (kcal/mol) |
| --- | --- | --- |
| C=CC[N]C=COC | C=CC[N-]C=COC | 23.4 |
| C=C[N]C(C#CC)C=C | C=C[N-]C(C#CC)C=C | 34.5 |
| C=CN[C](C#N)C=C | C=CN[C-](C#N)C=C | 37.2 |
| C=CC[N]C=CCOC | C=CC[N-]C=CCOC | 38.2 |
| C=CC[N]C=CP(C)C | C=CC[N-]C=CP(C)C | 42.4 |
| [CH2]S(=O)C=CNCC=C | C=CCNC=CS([CH2-])=O | 42.9 |
| C=CC[N]C=C[SiH3] | C=CC[N-]C=C[SiH3] | 44.4 |
| C=C[N]C(C#N)C=C | C=C[N-]C(C#N)C=C | 45.7 |
| C=CC[N]C=CS(C)=O | C=CC[N-]C=CS(C)=O | 54.4 |